## Isomers, calculated (gas phase, 298.15 K)

### C15H28BrF2N3Si (±1.3 kJ/mol)

isomer                                                              relative enthalpy (kJ/mol)
C=C[C@@]1(N(C)[C@@H]2CCN[C@@H]2Br)C[C@H](C(F)F)N[C@@H]1[Si](C)(C)C  22.7
C=C[C@@]1(N(C)[C@H]2CCN[C@@H]2Br)C[C@@H](C(F)F)N[C@@H]1[Si](C)(C)C  13.3
C=C[C@@]1(N(C)[C@@H]2CCN[C@H]2Br)C[C@@H](C(F)F)N[C@H]1[Si](C)(C)C   5.6
C=C[C@@]1(N(C)[C@@H]2CCN[C@H]2Br)C[C@@H](C(F)F)N[C@@H]1[Si](C)(C)C  0.0

### C11H11N (±2 kJ/mol)

isomer                     relative enthalpy (kJ/mol)
C#Cc1cccc(/C=C/CN)c1       160.6
C#CC/C=C/c1cccc(N)c1       146.1
CC#Cc1cccc(/C=C\N)c1       119.1
CC#C/C=C/c1cccc(N)c1       117.3
C=C(C)[C@@H](C#N)c1ccccc1  12.8
C/C=C/c1cccc(CC#N)c1       1.7
CC/C=C/c1cccc(C#N)c1       0.1
Cc1cccc(/C=C/CC#N)c1       0.0

### C5H9BO2 (±0.8 kJ/mol)

isomer                   relative enthalpy (kJ/mol)
C=C[C@@H]1C[C@@H]1B(O)O  4.2
C=C[C@@H]1C[C@H]1B(O)O   0.0

### C12H18OSi (±1 kJ/mol)

isomer                               relative enthalpy (kJ/mol)
C[Si](C)(C)[C@@H]1C[C@H]1Oc1ccccc1   2.3
C[Si](C)(C)[C@@H]1C[C@@H]1Oc1ccccc1  0.0

### C6H8O2 (±0.8 kJ/mol)

isomer           relative enthalpy (kJ/mol)
CC(=O)/C=C\CC=O  1.7
CC(=O)/C=C/CC=O  0.0

### C8H10N2O4 (±1 kJ/mol)

isomer                          relative enthalpy (kJ/mol)
CO/C(C[N+](=O)[O-])=N\Cc1ccco1  17.6
CO/C(C[N+](=O)[O-])=N/Cc1ccco1  0.0

### C6H13NO2S (±0.8 kJ/mol)

isomer                  relative enthalpy (kJ/mol)
C/N=C(/COC)C[S@@](C)=O  5.2
C/N=C(\COC)C[S@@](C)=O  0.0

### C14H14BrF3N2O3 (±1.4 kJ/mol)

isomer                                                                relative enthalpy (kJ/mol)
CC#C[C@@]12CC[C@@H](/C=N\O)[C@@](Br)(OC(F)(F)F)[C@H]1C[C@@H](C#N)O2   8.0
CC#C[C@@]12CC[C@@H](/C=N/O)[C@](Br)(OC(F)(F)F)[C@@H]1C[C@@H](C#N)O2   4.7
CC#C[C@@]12CC[C@@H](/C=N\O)[C@](Br)(OC(F)(F)F)[C@@H]1C[C@H](C#N)O2    2.5
CC#C[C@@]12CC[C@@H](/C=N\O)[C@@](Br)(OC(F)(F)F)[C@@H]1C[C@@H](C#N)O2  0.0